Bond strengths (computed, isolated molecules, 298.15 K, some bonds left out, machine-learned potential, ±1.9 kJ/mol):

CC(C)CC(O)CC=O

bond	radicals formed	bond dissociation enthalpy (kJ/mol)
C-C	methyl radical ([CH3]) + C[CH]CC(O)CC=O	370.1
C-C	isopropyl radical (C[CH]C) + [CH2]C(O)CC=O	371.3
C-C	[CH2]C(C)C + O=CC[CH]O	362.7
C-O	CC(C)C[CH]CC=O + hydroxyl radical ([OH])	407.9
C-C	CC(C)C[CH]O + [CH2]C=O	342.2
C-C	[CH2]C(O)CC(C)C + formyl radical ([CH]=O)	360.8
C-H	[CH2]C(C)CC(O)CC=O + hydrogen atom ([H])	427.7
C-H	C[C](C)CC(O)CC=O + hydrogen atom ([H])	404.7
C-H	CC(C)[CH]C(O)CC=O + hydrogen atom ([H])	419.6
C-H	CC(C)C[C](O)CC=O + hydrogen atom ([H])	391.4
O-H	CC(C)CC([O])CC=O + hydrogen atom ([H])	456.6
C-H	CC(C)CC(O)[CH]C=O + hydrogen atom ([H])	388.3
C-H	CC(C)CC(O)C[C]=O + hydrogen atom ([H])	376.3

CC(C)CC(O)CF

bond	radicals formed	bond dissociation enthalpy (kJ/mol)
C-C	methyl radical ([CH3]) + C[CH]CC(O)CF	369.3
C-C	isopropyl radical (C[CH]C) + [CH2]C(O)CF	370.5
C-C	[CH2]C(C)C + O[CH]CF	363.9
C-O	CC(C)C[CH]CF + hydroxyl radical ([OH])	404.6
C-C	CC(C)C[CH]O + [CH2]F	375.1
C-F	[CH2]C(O)CC(C)C + fluorine atom ([F])	478.1
C-H	[CH2]C(C)CC(O)CF + hydrogen atom ([H])	425.8
C-H	C[C](C)CC(O)CF + hydrogen atom ([H])	405.4
C-H	CC(C)[CH]C(O)CF + hydrogen atom ([H])	421.7
C-H	CC(C)C[C](O)CF + hydrogen atom ([H])	394.1
O-H	CC(C)CC([O])CF + hydrogen atom ([H])	452.5
C-H	CC(C)CC(O)[CH]F + hydrogen atom ([H])	425.4

CC(C)CC(O)CN

bond	radicals formed	bond dissociation enthalpy (kJ/mol)
C-C	methyl radical ([CH3]) + C[CH]CC(O)CN	369.6
C-C	isopropyl radical (C[CH]C) + [CH2]C(O)CN	370.3
C-C	[CH2]C(C)C + NC[CH]O	358.4
C-O	CC(C)C[CH]CN + hydroxyl radical ([OH])	412.5
C-C	CC(C)C[CH]O + [CH2]N	343.2
C-N	[CH2]C(O)CC(C)C + amino radical ([NH2])	372.1
C-H	[CH2]C(C)CC(O)CN + hydrogen atom ([H])	425.5
C-H	C[C](C)CC(O)CN + hydrogen atom ([H])	404.8
C-H	CC(C)[CH]C(O)CN + hydrogen atom ([H])	420.0
C-H	CC(C)C[C](O)CN + hydrogen atom ([H])	387.1
O-H	CC(C)CC([O])CN + hydrogen atom ([H])	453.3
C-H	CC(C)CC(O)[CH]N + hydrogen atom ([H])	392.6
N-H	CC(C)CC(O)C[NH] + hydrogen atom ([H])	422.9

CC(C)CC(O)CS

bond	radicals formed	bond dissociation enthalpy (kJ/mol)
C-C	methyl radical ([CH3]) + C[CH]CC(O)CS	369.4
C-C	isopropyl radical (C[CH]C) + [CH2]C(O)CS	370.9
C-C	[CH2]C(C)C + O[CH]CS	360.2
C-O	CC(C)C[CH]CS + hydroxyl radical ([OH])	403.5
C-C	CC(C)C[CH]O + [CH2]S	345.0
C-S	[CH2]C(O)CC(C)C + sulfanyl radical ([SH])	323.6
C-H	[CH2]C(C)CC(O)CS + hydrogen atom ([H])	425.5
C-H	C[C](C)CC(O)CS + hydrogen atom ([H])	404.6
C-H	CC(C)[CH]C(O)CS + hydrogen atom ([H])	420.1
C-H	CC(C)C[C](O)CS + hydrogen atom ([H])	389.5
O-H	CC(C)CC([O])CS + hydrogen atom ([H])	450.7
C-H	CC(C)CC(O)[CH]S + hydrogen atom ([H])	403.3
S-H	CC(C)CC(O)C[S] + hydrogen atom ([H])	365.2

CC(O)CC(=O)N=[N+]=[N-]

bond	radicals formed	bond dissociation enthalpy (kJ/mol)
C-C	methyl radical ([CH3]) + [N-]=[N+]=NC(=O)C[CH]O	365.9
C-O	C[CH]CC(=O)N=[N+]=[N-] + hydroxyl radical ([OH])	409.3
C-C	C[CH]O + [CH2]C(=O)N=[N+]=[N-]	352.0
C-C	[CH2]C(C)O + [N-]=[N+]=N[C]=O	388.4
C-N	CC(O)C[C]=O + [N]=[N+]=[N-]	331.3
C-H	[CH2]C(O)CC(=O)N=[N+]=[N-] + hydrogen atom ([H])	430.8
C-H	C[C](O)CC(=O)N=[N+]=[N-] + hydrogen atom ([H])	393.1
O-H	CC([O])CC(=O)N=[N+]=[N-] + hydrogen atom ([H])	454.3
C-H	CC(O)[CH]C(=O)N=[N+]=[N-] + hydrogen atom ([H])	400.3

CC(O)CC(=O)OO

bond	radicals formed	bond dissociation enthalpy (kJ/mol)
C-C	methyl radical ([CH3]) + O=C(C[CH]O)OO	366.1
C-O	C[CH]CC(=O)OO + hydroxyl radical ([OH])	407.5
C-C	C[CH]O + [CH2]C(=O)OO	355.0
C-O	CC(O)C[C]=O + [O]O	347.3
O-O	CC(O)CC([O])=O + hydroxyl radical ([OH])	196.7
C-H	[CH2]C(O)CC(=O)OO + hydrogen atom ([H])	431.4
C-H	C[C](O)CC(=O)OO + hydrogen atom ([H])	393.1
O-H	CC([O])CC(=O)OO + hydrogen atom ([H])	454.3
C-H	CC(O)[CH]C(=O)OO + hydrogen atom ([H])	404.6
O-H	CC(O)CC(=O)O[O] + hydrogen atom ([H])	407.9

CC(O)CC=[N+]=[N-]

bond	radicals formed	bond dissociation enthalpy (kJ/mol)
C-C	methyl radical ([CH3]) + [N-]=[N+]=CC[CH]O	365.5
C-O	C[CH]CC=[N+]=[N-] + hydroxyl radical ([OH])	405.2
C-C	C[CH]O + [CH2]C=[N+]=[N-]	289.8
C-C	[CH2]C(C)O + [CH]=[N+]=[N-]	366.8
C-H	[CH2]C(O)CC=[N+]=[N-] + hydrogen atom ([H])	430.8
C-H	C[C](O)CC=[N+]=[N-] + hydrogen atom ([H])	392.7
O-H	CC([O])CC=[N+]=[N-] + hydrogen atom ([H])	448.2
C-H	CC(O)[CH]C=[N+]=[N-] + hydrogen atom ([H])	317.9
C-H	CC(O)C[C]=[N+]=[N-] + hydrogen atom ([H])	396.4

CC(O)COS(C)(=O)=O

bond	radicals formed	bond dissociation enthalpy (kJ/mol)
C-C	methyl radical ([CH3]) + CS(=O)(=O)OC[CH]O	354.0
C-O	C[CH]COS(C)(=O)=O + hydroxyl radical ([OH])	405.5
C-C	C[CH]O + [CH2]OS(C)(=O)=O	373.6
C-O	[CH2]C(C)O + CS([O])(=O)=O	378.9
O-S	CC(O)C[O] + C[S](=O)=O	342.6
C-S	CC(O)CO[S](=O)=O + methyl radical ([CH3])	331.7
C-H	[CH2]C(O)COS(C)(=O)=O + hydrogen atom ([H])	430.9
C-H	C[C](O)COS(C)(=O)=O + hydrogen atom ([H])	383.6
O-H	CC([O])COS(C)(=O)=O + hydrogen atom ([H])	455.4
C-H	CC(O)[CH]OS(C)(=O)=O + hydrogen atom ([H])	423.8
C-H	[CH2]S(=O)(=O)OCC(C)O + hydrogen atom ([H])	441.2